# Bond dissociation enthalpy by substituent (computed, gas phase, 298.15 K, ±0.5 kcal/mol)

| substituent | molecule | product | bond dissociation enthalpy (kcal/mol) |
| --- | --- | --- | --- |
| acetoxy | COC(O)C(=O)OCOC(C)=O | CO[CH]O + CC(=O)OCO[C]=O | 88.7 |
| methoxycarbonyl | COC(=O)COC(=O)C(O)OC | COC(=O)CO[C]=O + CO[CH]O | 90.1 |
| vinyl | C=CCOC(=O)C(O)OC | C=CCO[C]=O + CO[CH]O | 88.9 |
| benzyl | COC(O)C(=O)OCCc1ccccc1 | CO[CH]O + O=[C]OCCc1ccccc1 | 89.5 |
| cyclopropyl | COC(O)C(=O)OCC1CC1 | CO[CH]O + O=[C]OCC1CC1 | 88.6 |
| H | COC(=O)C(O)OC | CO[C]=O + CO[CH]O | 89.1 |
| methyl | CCOC(=O)C(O)OC | CCO[C]=O + CO[CH]O | 88.8 |
| methylthio | COC(O)C(=O)OCSC | CO[CH]O + CSCO[C]=O | 88.3 |
| aminomethyl | COC(O)C(=O)OCCN | CO[CH]O + NCCO[C]=O | 88.2 |
| formyl | COC(O)C(=O)OCC=O | CO[CH]O + O=[C]OCC=O | 90.2 |
| methoxy | COCOC(=O)C(O)OC | COCO[C]=O + CO[CH]O | 87.6 |
| tert-butyl | COC(O)C(=O)OCC(C)(C)C | CO[CH]O + CC(C)(C)CO[C]=O | 89.0 |
| carboxy | COC(O)C(=O)OCC(=O)O | CO[CH]O + O=[C]OCC(=O)O | 90.2 |
| carbamoyl | COC(O)C(=O)OCC(N)=O | CO[CH]O + NC(=O)CO[C]=O | 91.0 |
| isopropyl | COC(O)C(=O)OCC(C)C | CO[CH]O + CC(C)CO[C]=O | 89.1 |
| nitro | COC(O)C(=O)OC[N+](=O)[O-] | CO[CH]O + O=[C]OC[N+](=O)[O-] | 91.3 |
| dimethylamino | COC(O)C(=O)OCN(C)C | CO[CH]O + CN(C)CO[C]=O | 87.2 |
| hydroxy | COC(O)C(=O)OCO | CO[CH]O + O=[C]OCO | 89.5 |
| trifluoromethyl | COC(O)C(=O)OCC(F)(F)F | CO[CH]O + O=[C]OCC(F)(F)F | 89.8 |
| ethyl | CCCOC(=O)C(O)OC | CCCO[C]=O + CO[CH]O | 89.0 |
| hydroxymethyl | COC(O)C(=O)OCCO | CO[CH]O + O=[C]OCCO | 89.2 |
| bromo | COC(O)C(=O)OCBr | CO[CH]O + O=[C]OCBr | 88.4 |
| chloro | COC(O)C(=O)OCCl | CO[CH]O + O=[C]OCCl | 89.1 |
| acetamido | COC(O)C(=O)OCNC(C)=O | CO[CH]O + CC(=O)NCO[C]=O | 89.3 |
| mercapto | COC(O)C(=O)OCS | CO[CH]O + O=[C]OCS | 89.4 |
| acetyl | COC(O)C(=O)OCC(C)=O | CO[CH]O + CC(=O)CO[C]=O | 90.3 |
| methylsulfonyl | COC(O)C(=O)OCS(C)(=O)=O | CO[CH]O + CS(=O)(=O)CO[C]=O | 90.3 |
| cyano | COC(O)C(=O)OCC#N | CO[CH]O + N#CCO[C]=O | 90.1 |
| fluoro | COC(O)C(=O)OCF | CO[CH]O + O=[C]OCF | 88.4 |
| phenyl | COC(O)C(=O)OCc1ccccc1 | CO[CH]O + O=[C]OCc1ccccc1 | 88.7 |
| amino | COC(O)C(=O)OCN | CO[CH]O + NCO[C]=O | 87.9 |
| ethynyl | C#CCOC(=O)C(O)OC | C#CCO[C]=O + CO[CH]O | 89.1 |

| substituent | molecule | product | bond dissociation enthalpy (kcal/mol) |
| --- | --- | --- | --- |
| acetamido | CC(=O)NCC(CC=O)N(C)C | [CH2]NC(C)=O + CN(C)[CH]CC=O | 74.3 |
| cyano | CN(C)C(CC#N)CC=O | CN(C)[CH]CC=O + [CH2]C#N | 73.0 |
| H | CC(CC=O)N(C)C | [CH3] + CN(C)[CH]CC=O | 79.9 |
| nitro | CN(C)C(CC=O)C[N+](=O)[O-] | CN(C)[CH]CC=O + [CH2][N+](=O)[O-] | 79.9 |
| 4-pyridyl | CN(C)C(CC=O)Cc1ccncc1 | CN(C)[CH]CC=O + [CH2]c1ccncc1 | 68.9 |
| 4-methylphenyl | Cc1ccc(CC(CC=O)N(C)C)cc1 | [CH2]c1ccc(C)cc1 + CN(C)[CH]CC=O | 67.0 |

| substituent | molecule | product | bond dissociation enthalpy (kcal/mol) |
| --- | --- | --- | --- |
| mercapto | [N-]=[N+]=Nc1cccc(CS)c1 | [N-]=[N+]=Nc1c[c]cc(CS)c1 + [H] | 112.9 |
| H | Cc1cccc(N=[N+]=[N-])c1 | Cc1c[c]cc(N=[N+]=[N-])c1 + [H] | 112.8 |
| isopropyl | CC(C)Cc1cccc(N=[N+]=[N-])c1 | CC(C)Cc1c[c]cc(N=[N+]=[N-])c1 + [H] | 112.8 |
| nitro | [N-]=[N+]=Nc1cccc(C[N+](=O)[O-])c1 | [N-]=[N+]=Nc1c[c]cc(C[N+](=O)[O-])c1 + [H] | 113.3 |
| cyano | N#CCc1cccc(N=[N+]=[N-])c1 | N#CCc1c[c]cc(N=[N+]=[N-])c1 + [H] | 113.1 |
| formyl | [N-]=[N+]=Nc1cccc(CC=O)c1 | [N-]=[N+]=Nc1c[c]cc(CC=O)c1 + [H] | 113.0 |
| carboxy | [N-]=[N+]=Nc1cccc(CC(=O)O)c1 | [N-]=[N+]=Nc1c[c]cc(CC(=O)O)c1 + [H] | 113.2 |
| tert-butyl | CC(C)(C)Cc1cccc(N=[N+]=[N-])c1 | CC(C)(C)Cc1c[c]cc(N=[N+]=[N-])c1 + [H] | 112.7 |